Conformers, computed (gas phase, atoms numbered as in the SMILES, hydrogens last, machine-learned potential, ±0.4 kJ/mol)

**NC(=O)c1cc2cccc(-c3ccccc3)c2[nH]1**

conformer,shape,relative energy (kJ/mol)
1,H19-N1-C2-O3 170°; N1-C2-C4-C5 0°; C9-C10-C11-C12 -134°,0.00
2,H19-N1-C2-O3 10°; N1-C2-C4-C5 160°; C9-C10-C11-C12 -49°,17.19

**NC(=O)c1cc2cccc(CO)c2[nH]1**

conformer,shape,relative energy (kJ/mol)
1,H15-N1-C2-O3 -168°; N1-C2-C4-C5 0°; C9-C10-C11-O12 -136°; C10-C11-O12-H23 58°,0.00
2,H15-N1-C2-O3 -10°; N1-C2-C4-C5 -163°; C9-C10-C11-O12 138°; C10-C11-O12-H23 -60°,15.44
3,H15-N1-C2-O3 -171°; N1-C2-C4-C5 0°; C9-C10-C11-O12 -64°; C10-C11-O12-H23 176°,17.27
4,H15-N1-C2-O3 -153°; N1-C2-C4-C5 -161°; C9-C10-C11-O12 175°; C10-C11-O12-H23 176°; hydrogen bond N14-H···O12 2.09 Å,22.22